# Electron affinities of radicals (calculated, gas phase, 298.15 K, ±2 kJ/mol)

radical,anion,electron affinity (kJ/mol)
[CH2]C(=O)Oc1cc(O)cc(CN)c1,[CH2-]C(=O)Oc1cc(O)cc(CN)c1,217
CC(=O)Oc1cc([O])cc(CN)c1,CC(=O)Oc1cc([O-])cc(CN)c1,258
CC(=O)Oc1cc(O)cc(C[NH])c1,CC(=O)Oc1cc(O)cc(C[NH-])c1,122